**Calculated isomers of C15H31N (gas phase, 298.15 K, machine-learned potential, ±0.3 kcal/mol)**

| isomer | relative enthalpy (kcal/mol) |
| --- | --- |
| C[C@@H]([C@H]1CC[C@H](C(C)(C)C)CN1)C(C)(C)C | 0.0 |
| C[C@@H]([C@@H]1CC[C@@H](C(C)(C)C)CN1)C(C)(C)C | 1.8 |